## Electron affinities of radicals, calculated (isolated molecules, 298.15 K, ±2 kJ/mol)

| radical | anion | electron affinity (kJ/mol) |
| --- | --- | --- |
| C=Cc1cc(CC)nc([O])n1 | C=Cc1cc(CC)nc([O-])n1 | 311.4 |
| C=Cc1cc(C[O])nc(C2CC2)n1 | C=Cc1cc(C[O-])nc(C2CC2)n1 | 232.5 |
| C=Cc1cc([NH])nc(C(=O)OC)n1 | C=Cc1cc([NH-])nc(C(=O)OC)n1 | 287.6 |
| C=Cc1cc([NH])nc(C=C)n1 | C=Cc1cc([NH-])nc(C=C)n1 | 267.8 |
| C=Cc1cc([N]C(C)=O)nc(N(C)C)n1 | C=Cc1cc([N-]C(C)=O)nc(N(C)C)n1 | 317.9 |
| [CH2]C(=O)Nc1cc(C=C)nc(N(C)C)n1 | C=Cc1cc(NC([CH2-])=O)nc(N(C)C)n1 | 217.1 |
| C=Cc1cc([S])nc(O)n1 | C=Cc1cc([S-])nc(O)n1 | 312.9 |
| C=Cc1cc(S)nc([O])n1 | C=Cc1cc(S)nc([O-])n1 | 334.1 |
| C=Cc1cc(SC)nc([NH])n1 | C=Cc1cc(SC)nc([NH-])n1 | 253.8 |
| C=Cc1nc(C=O)cc(C([O])=O)n1 | C=Cc1nc(C=O)cc(C(=O)[O-])n1 | 394.4 |